Proton affinities (calculated, gas phase, 298.15 K, ±0.5 kcal/mol)

O=CN1CC(c2ccccc2)CC1=O:

ion formed: atom, proton affinity (kcal/mol)
O=CN1CC(c2ccccc2)CC1=[OH+]: O, 206.5
O=C1CC(c2ccccc2)CN1C=[OH+]: O, 206.1

COC(CS)N=O:

COC(C[SH2+])N=O: S, 189.3
C[OH+]C(CS)N=O: O, 189.1

C=CC1CC1CC#N:

C=CC1CC1CC#[NH+]: N, 193.2

COc1cc(S(N)(=O)=O)c(Br)s1:

COc1cc(S(N)(=O)=[OH+])c(Br)s1: O, 195.8
C[OH+]c1cc(S(N)(=O)=O)c(Br)s1: O, 174.3